Conformers of C[Si](C)(C)[C@@H]1[C@H]2CCC[C@@]23CCCS[C@@H]13, computed (isolated molecules, atoms numbered as in the SMILES, hydrogens last, ±0.004 eV)

| conformer | shape | energy above the lowest (eV) |
| --- | --- | --- |
| 1 | C1-Si2-C5-C6 56°; C9 on C10 axial; C6 on C10 equatorial; C5 on C15 axial | 0.000 |
| 2 | C1-Si2-C5-C6 -73° | 0.098 |
| 3 | C1-Si2-C5-C6 57° | 0.247 |